**Vibrations (computed, isolated molecules, harmonic)**

CO[C@@H]1C[C@H](S(C)(=O)=O)CCC1=O, C8H14O4S

Harmonic vibrations (cm^-1): 42, 62, 99, 119, 136, 156, 197, 208, 236, 245, 274, 292, 295, 348, 381, 437, 454, 506, 524, 541, 601, 690, 751, 774, 800, 870, 899, 932, 967, 978, 1003, 1041, 1076, 1089, 1116, 1134, 1165, 1179, 1183, 1189, 1222, 1245, 1278, 1282, 1305, 1339, 1350, 1354, 1366, 1377, 1386, 1403, 1461, 1467, 1478, 1481, 1496, 1500, 1515, 1524, 1790, 2934, 3007, 3034, 3041, 3058, 3060, 3063, 3101, 3115, 3121, 3126, 3154, 3166, 3181
Zero-point energy: 6.061 eV
Entropy at 298.15 K (vibrations below 60 cm^-1 counted as 60): 483.5 J/(mol K)
Rotational constants (GHz): 1.414, 0.411, 0.354

CS[C@@H]([C@@H]1[C@@H](S)CS[C@H](Cl)[C@@]1(N)NO)[C@@H](O)F, C8H16ClFN2O2S3

Harmonic vibrations (cm^-1): 45, 55, 74, 87, 108, 126, 150, 168, 175, 179, 186, 204, 215, 222, 254, 266, 272, 282, 303, 313, 330, 357, 384, 400, 442, 457, 492, 512, 564, 566, 606, 639, 704, 734, 744, 749, 766, 775, 822, 851, 870, 880, 914, 938, 967, 980, 985, 989, 1017, 1029, 1060, 1082, 1117, 1129, 1175, 1187, 1223, 1230, 1235, 1249, 1260, 1282, 1324, 1328, 1338, 1346, 1357, 1365, 1375, 1396, 1404, 1465, 1475, 1478, 1494, 1504, 1668, 2681, 3027, 3029, 3052, 3084, 3103, 3118, 3120, 3126, 3144, 3162, 3480, 3496, 3590, 3655, 3722
Zero-point energy: 6.961 eV
Entropy at 298.15 K (vibrations below 60 cm^-1 counted as 60): 587.6 J/(mol K)
Rotational constants (GHz): 0.440, 0.259, 0.206

O=C(Cc1ccco1)OCCCO, C9H12O4

Harmonic vibrations (cm^-1): 18, 29, 45, 98, 126, 157, 183, 250, 280, 292, 349, 395, 442, 539, 551, 609, 610, 649, 685, 750, 794, 815, 837, 852, 881, 884, 900, 936, 964, 986, 1016, 1033, 1076, 1103, 1113, 1133, 1151, 1185, 1219, 1244, 1267, 1288, 1304, 1328, 1345, 1398, 1403, 1425, 1426, 1439, 1467, 1470, 1510, 1519, 1546, 1640, 1774, 3012, 3041, 3087, 3088, 3094, 3099, 3151, 3158, 3260, 3271, 3294, 3763
Zero-point energy: 5.582 eV
Entropy at 298.15 K (vibrations below 60 cm^-1 counted as 60): 462.5 J/(mol K)
Rotational constants (GHz): 1.219, 0.558, 0.509

O=C(/C=C/CO)Cc1ccc(Cl)cc1, C11H11ClO2

Harmonic vibrations (cm^-1): 19, 28, 41, 71, 101, 138, 166, 228, 239, 262, 307, 315, 347, 378, 415, 422, 504, 564, 614, 642, 664, 693, 740, 799, 828, 845, 870, 906, 939, 957, 966, 983, 986, 1026, 1036, 1103, 1120, 1128, 1139, 1198, 1213, 1219, 1225, 1297, 1303, 1315, 1329, 1344, 1389, 1419, 1439, 1477, 1492, 1530, 1621, 1645, 1691, 1753, 3010, 3055, 3078, 3122, 3160, 3178, 3180, 3184, 3212, 3213, 3835
Zero-point energy: 5.310 eV
Entropy at 298.15 K (vibrations below 60 cm^-1 counted as 60): 494.9 J/(mol K)
Rotational constants (GHz): 0.913, 0.286, 0.245

O=C(/C=C\CO)Cc1ccc(Cl)cc1, C11H11ClO2

Harmonic vibrations (cm^-1): 24, 28, 33, 72, 130, 141, 184, 222, 249, 298, 350, 356, 398, 414, 421, 494, 510, 607, 624, 642, 694, 706, 739, 789, 823, 844, 858, 880, 927, 958, 965, 987, 1005, 1036, 1050, 1090, 1109, 1121, 1134, 1199, 1220, 1220, 1244, 1267, 1297, 1314, 1341, 1385, 1436, 1442, 1457, 1479, 1506, 1531, 1621, 1645, 1661, 1729, 3020, 3060, 3116, 3124, 3158, 3178, 3180, 3182, 3213, 3214, 3746
Zero-point energy: 5.338 eV
Entropy at 298.15 K (vibrations below 60 cm^-1 counted as 60): 484.9 J/(mol K)
Rotational constants (GHz): 1.381, 0.244, 0.236

CS[C@@](CCc1ccc(S(C)(=O)=O)cc1)([C@H]1CO1)N(C)C, C15H23NO3S2

Harmonic vibrations (cm^-1): 10, 23, 27, 59, 80, 94, 103, 115, 126, 168, 178, 186, 190, 214, 218, 229, 234, 252, 279, 282, 292, 308, 336, 341, 351, 380, 411, 420, 435, 444, 448, 497, 522, 527, 532, 566, 611, 640, 646, 728, 736, 772, 802, 821, 834, 854, 861, 884, 927, 940, 972, 973, 975, 978, 985, 996, 998, 1017, 1038, 1066, 1073, 1091, 1112, 1117, 1120, 1129, 1151, 1172, 1184, 1188, 1190, 1201, 1215, 1235, 1257, 1297, 1305, 1316, 1327, 1332, 1351, 1355, 1374, 1380, 1388, 1427, 1438, 1440, 1460, 1462, 1470, 1477, 1483, 1486, 1497, 1502, 1512, 1514, 1520, 1530, 1533, 1619, 1648, 2978, 2994, 3034, 3048, 3057, 3059, 3086, 3094, 3105, 3112, 3113, 3130, 3136, 3141, 3148, 3154, 3165, 3174, 3174, 3181, 3205, 3206, 3212
Zero-point energy: 9.950 eV
Entropy at 298.15 K (vibrations below 60 cm^-1 counted as 60): 648.2 J/(mol K)
Rotational constants (GHz): 0.603, 0.123, 0.121